**Conformers of FC(F)(F)OCBc1ccc(C(F)(F)F)cc1 (calculated, isolated molecules, atoms numbered as in the SMILES, hydrogens last, ±0.1 kcal/mol)**

conformer,shape,energy above the lowest (kcal/mol)
1,F1-C2-O5-C6 61°; C2-O5-C6-B7 -178°; O5-C6-B7-C8 0°; C6-B7-C8-C9 179°; C10-C11-C12-F13 136°,0.00
2,F1-C2-O5-C6 61°; C2-O5-C6-B7 -179°; O5-C6-B7-C8 0°; C6-B7-C8-C9 -1°; C10-C11-C12-F13 106°,0.02
3,F1-C2-O5-C6 -61°; C2-O5-C6-B7 -180°; O5-C6-B7-C8 -179°; C6-B7-C8-C9 0°; C10-C11-C12-F13 152°,1.02
4,F1-C2-O5-C6 66°; C2-O5-C6-B7 82°; O5-C6-B7-C8 -171°; C6-B7-C8-C9 3°; C10-C11-C12-F13 155°,2.12